**Computed acidities (isolated molecules, 298.15 K, ±2 kJ/mol)**

NCC1CCN([N+](=O)[O-])C1

ion formed	atom	deprotonation enthalpy (kJ/mol)
[NH-]CC1CCN([N+](=O)[O-])C1	N	1596

NCN1CCC(Br)C1

ion formed	atom	deprotonation enthalpy (kJ/mol)
[NH-]CN1CCC(Br)C1	N	1607

NCN1CCC(C(=O)O)C1

ion formed	atom	deprotonation enthalpy (kJ/mol)
NCN1CCC(C(=O)[O-])C1	O	1429
NCN1CC[C-](C(=O)O)C1	C	1529
[NH-]CN1CCC(C(=O)O)C1	N	1626

NCN1CCC(C(F)(F)F)C1

ion formed	atom	deprotonation enthalpy (kJ/mol)
[NH-]CN1CCC(C(F)(F)F)C1	N	1611

NCN1CCC(C(N)=O)C1

ion formed	atom	deprotonation enthalpy (kJ/mol)
[NH-]C(=O)C1CCN(CN)C1	N	1498
NCN1CC[C-](C(N)=O)C1	C	1558
[NH-]CN1CCC(C(N)=O)C1	N	1593

NCN1CCC(C2CC2)C1

ion formed	atom	deprotonation enthalpy (kJ/mol)
[NH-]CN1CCC(C2CC2)C1	N	1634